Conformers, calculated (isolated molecules, atoms numbered as in the SMILES, hydrogens last, ±0.4 kJ/mol):

CCO[C@H](CCc1ncc(B(O)O)s1)[C@@H]1CCNCN1

{"conformer": "1", "shape": "C1-C2-O3-C4 -178°; C2-O3-C4-C5 -80°; O3-C4-C5-C6 -60°; C4-C5-C6-C7 62°; C5-C6-C7-N8 -113°; C4 on C15 equatorial", "relative_energy_kj_per_mol": 0.00}
{"conformer": "2", "shape": "C1-C2-O3-C4 -171°; C2-O3-C4-C5 -69°; O3-C4-C5-C6 -55°; C4-C5-C6-C7 179°; C5-C6-C7-N8 -141°", "relative_energy_kj_per_mol": 14.83}
{"conformer": "3", "shape": "C1-C2-O3-C4 -83°; C2-O3-C4-C5 -83°; O3-C4-C5-C6 174°; C4-C5-C6-C7 86°; C5-C6-C7-N8 23°; C4 on C15 axial", "relative_energy_kj_per_mol": 20.67}
{"conformer": "4", "shape": "C1-C2-O3-C4 -81°; C2-O3-C4-C5 -80°; O3-C4-C5-C6 -59°; C4-C5-C6-C7 72°; C5-C6-C7-N8 53°; C4 on C15 axial", "relative_energy_kj_per_mol": 25.60}
{"conformer": "5", "shape": "C1-C2-O3-C4 -180°; C2-O3-C4-C5 -117°; O3-C4-C5-C6 60°; C4-C5-C6-C7 179°; C5-C6-C7-N8 138°", "relative_energy_kj_per_mol": 26.03}

CCO[C@H](CCn1cccn1)[C@]1(C)CC[C@@H](S)N1P(C)C

{"conformer": "1", "shape": "C1-C2-O3-C4 179°; C2-O3-C4-C5 -77°; O3-C4-C5-C6 135°; C4-C5-C6-N7 -176°; C5-C6-N7-C8 -103°", "relative_energy_kj_per_mol": 0.00}
{"conformer": "2", "shape": "C1-C2-O3-C4 -178°; C2-O3-C4-C5 -108°; O3-C4-C5-C6 65°; C4-C5-C6-N7 64°; C5-C6-N7-C8 57°", "relative_energy_kj_per_mol": 8.68}
{"conformer": "3", "shape": "C1-C2-O3-C4 176°; C2-O3-C4-C5 -113°; O3-C4-C5-C6 65°; C4-C5-C6-N7 -75°; C5-C6-N7-C8 -48°", "relative_energy_kj_per_mol": 13.18}
{"conformer": "4", "shape": "C1-C2-O3-C4 -179°; C2-O3-C4-C5 -132°; O3-C4-C5-C6 62°; C4-C5-C6-N7 -76°; C5-C6-N7-C8 128°", "relative_energy_kj_per_mol": 14.33}
{"conformer": "5", "shape": "C1-C2-O3-C4 179°; C2-O3-C4-C5 -118°; O3-C4-C5-C6 78°; C4-C5-C6-N7 180°; C5-C6-N7-C8 -92°", "relative_energy_kj_per_mol": 21.96}

CCO[C@H](CCn1cccn1)[C@@]1(C)CC[C@H](S)N1P(C)C

{"conformer": "1", "shape": "C1-C2-O3-C4 -80°; C2-O3-C4-C5 -89°; O3-C4-C5-C6 164°; C4-C5-C6-N7 -180°; C5-C6-N7-C8 93°", "relative_energy_kj_per_mol": 0.00}
{"conformer": "2", "shape": "C1-C2-O3-C4 177°; C2-O3-C4-C5 -122°; O3-C4-C5-C6 74°; C4-C5-C6-N7 69°; C5-C6-N7-C8 83°", "relative_energy_kj_per_mol": 0.06}
{"conformer": "3", "shape": "C1-C2-O3-C4 -180°; C2-O3-C4-C5 -120°; O3-C4-C5-C6 94°; C4-C5-C6-N7 -62°; C5-C6-N7-C8 -54°", "relative_energy_kj_per_mol": 2.42}
{"conformer": "4", "shape": "C1-C2-O3-C4 -170°; C2-O3-C4-C5 65°; O3-C4-C5-C6 55°; C4-C5-C6-N7 63°; C5-C6-N7-C8 -97°", "relative_energy_kj_per_mol": 8.18}
{"conformer": "5", "shape": "C1-C2-O3-C4 -176°; C2-O3-C4-C5 -69°; O3-C4-C5-C6 110°; C4-C5-C6-N7 179°; C5-C6-N7-C8 105°", "relative_energy_kj_per_mol": 10.01}

CCO[C@H](CCn1cccn1)[C@@]1(C)CC[C@@H](S)N1P(C)C

{"conformer": "1", "shape": "C1-C2-O3-C4 178°; C2-O3-C4-C5 -80°; O3-C4-C5-C6 126°; C4-C5-C6-N7 -71°; C5-C6-N7-C8 -81°", "relative_energy_kj_per_mol": 0.00}
{"conformer": "2", "shape": "C1-C2-O3-C4 -178°; C2-O3-C4-C5 -116°; O3-C4-C5-C6 63°; C4-C5-C6-N7 61°; C5-C6-N7-C8 -142°", "relative_energy_kj_per_mol": 0.99}
{"conformer": "3", "shape": "C1-C2-O3-C4 -175°; C2-O3-C4-C5 -124°; O3-C4-C5-C6 65°; C4-C5-C6-N7 -178°; C5-C6-N7-C8 104°", "relative_energy_kj_per_mol": 2.92}
{"conformer": "4", "shape": "C1-C2-O3-C4 -83°; C2-O3-C4-C5 -80°; O3-C4-C5-C6 130°; C4-C5-C6-N7 -63°; C5-C6-N7-C8 99°", "relative_energy_kj_per_mol": 8.26}
{"conformer": "5", "shape": "C1-C2-O3-C4 -175°; C2-O3-C4-C5 -113°; O3-C4-C5-C6 75°; C4-C5-C6-N7 -69°; C5-C6-N7-C8 -40°", "relative_energy_kj_per_mol": 13.65}

CCO[C@](CF)(C(C)=O)[C@]12CC[C@]1(Oc1nnno1)NCSC2

{"conformer": "1", "shape": "C1-C2-O3-C4 170°; C2-O3-C4-C5 42°; O3-C4-C5-F6 -72°; O3-C4-C7-C8 -22°; O3-C4-C10-C11 171°; hydrogen bond N20-H···N16 2.14 Å", "relative_energy_kj_per_mol": 0.00}
{"conformer": "2", "shape": "C1-C2-O3-C4 -129°; C2-O3-C4-C5 70°; O3-C4-C5-F6 -72°; O3-C4-C7-C8 157°; O3-C4-C10-C11 -59°; C4 on C10 axial; C11 on C10 equatorial; C12 on C13 equatorial; O14 on C13 axial; hydrogen bond N20-H···N16 2.27 Å", "relative_energy_kj_per_mol": 3.91}
{"conformer": "3", "shape": "C1-C2-O3-C4 -125°; C2-O3-C4-C5 49°; O3-C4-C5-F6 44°; O3-C4-C7-C8 -19°; O3-C4-C10-C11 -65°; hydrogen bond N20-H···N16 2.30 Å", "relative_energy_kj_per_mol": 4.36}
{"conformer": "4", "shape": "C1-C2-O3-C4 155°; C2-O3-C4-C5 54°; O3-C4-C5-F6 174°; O3-C4-C7-C8 160°; O3-C4-C10-C11 -63°; C4 on C10 axial; C11 on C10 equatorial; C12 on C13 equatorial; O14 on C13 axial; hydrogen bond N20-H···N16 2.30 Å", "relative_energy_kj_per_mol": 7.74}
{"conformer": "5", "shape": "C1-C2-O3-C4 -116°; C2-O3-C4-C5 69°; O3-C4-C5-F6 -59°; O3-C4-C7-C8 -37°; O3-C4-C10-C11 34°; C4 on C10 axial; C11 on C10 equatorial; C12 on C13 equatorial; O14 on C13 axial; hydrogen bond N20-H···N16 2.29 Å", "relative_energy_kj_per_mol": 10.77}

CCO[C@](CF)(C(C)=O)[C@]12CC[C@@]1(Oc1nnno1)NCSC2

{"conformer": "1", "shape": "C1-C2-O3-C4 -100°; C2-O3-C4-C5 49°; O3-C4-C5-F6 -68°; O3-C4-C7-C8 -8°; O3-C4-C10-C11 50°", "relative_energy_kj_per_mol": 0.00}
{"conformer": "2", "shape": "C1-C2-O3-C4 165°; C2-O3-C4-C5 47°; O3-C4-C5-F6 56°; O3-C4-C7-C8 170°; O3-C4-C10-C11 -55°; hydrogen bond N20-H···N16 2.20 Å", "relative_energy_kj_per_mol": 15.67}
{"conformer": "3", "shape": "C1-C2-O3-C4 -115°; C2-O3-C4-C5 58°; O3-C4-C5-F6 58°; O3-C4-C7-C8 170°; O3-C4-C10-C11 -54°; hydrogen bond N20-H···N16 2.20 Å", "relative_energy_kj_per_mol": 21.56}
{"conformer": "4", "shape": "C1-C2-O3-C4 170°; C2-O3-C4-C5 43°; O3-C4-C5-F6 -77°; O3-C4-C7-C8 -3°; O3-C4-C10-C11 167°", "relative_energy_kj_per_mol": 22.34}
{"conformer": "5", "shape": "C1-C2-O3-C4 121°; C2-O3-C4-C5 -42°; O3-C4-C5-F6 75°; O3-C4-C7-C8 11°; O3-C4-C10-C11 167°; hydrogen bond N20-H···N16 2.04 Å", "relative_energy_kj_per_mol": 25.47}